## Heats of reaction, calculated (gas phase, 298.15 K, ±3 kJ/mol)

reaction                                                                                                       type                                                 ΔH (kJ/mol)  Gibbs energy of reaction (kJ/mol)
Cc1ccc(C(O)C(O)CCN)cc1 + nitric acid (O[N+](=O)[O-]) → Cc1ccc(C(O)C(O)CCN)cc1[N+](=O)[O-] + water (O)          nitration of the aromatic ring with nitric acid      -123         -113
Cc1ccc(C(O)C(O)CCN)cc1 → Cc1ccc(C(O)C=CCN)cc1 + water (O)                                                      loss of water                                        71           18
Cc1ccc(C(O)C(O)CCN)cc1 → Cc1ccc(C(=O)C(O)CCN)cc1 + hydrogen ([H][H])                                           loss of hydrogen from the alcohol                    66           27
Cc1ccc(C(O)C(O)CCN)cc1 + nitric acid (O[N+](=O)[O-]) → Cc1ccc(C(O)C(O)CCN)c([N+](=O)[O-])c1 + water (O)        nitration of the aromatic ring with nitric acid      -111         -101
Cc1ccc(C(O)C(O)CCN)cc1 + methane (C) → CCCN + Cc1ccc(C(O)CO)cc1                                                exchange of groups with methane                      47           33
Cc1ccc(C(O)C(O)CCN)cc1 + chlorine (ClCl) → Cc1ccc(C(O)C(O)C(Cl)CN)cc1 + hydrogen chloride (Cl)                 chlorination of a saturated carbon                   -112         -110
Cc1ccc(C(O)C(O)CCN)cc1 + chlorine (ClCl) → Cc1ccc(C(O)C(O)CCN)c(Cl)c1 + hydrogen chloride (Cl)                 chlorination of the aromatic ring                    -115         -111
Cc1ccc(C(O)C(O)CCN)cc1 + chlorine (ClCl) → Cc1ccc(C(O)C(O)CCN)cc1Cl + hydrogen chloride (Cl)                   chlorination of the aromatic ring                    -118         -113
COC(=O)N1CC(SC)CC1=O + hydrogen peroxide (OO) → COC(=O)N1CC(S(C)=O)CC1=O + water (O)                           oxidation of the sulfur atom with hydrogen peroxide  -218         -210
COC(=O)N1CC(SC)CC1=O + chlorine (ClCl) → COC(=O)N1C(=O)CC(SC)C1Cl + hydrogen chloride (Cl)                     chlorination of a saturated carbon                   -131         -128
COC(=O)N1CC(SC)CC1=O + water (O) → methanol (CO) + CSC1CC(=O)N(C(=O)O)C1                                       hydrolysis of the C(=O)-O bond                       -6           -8
COC(=O)N1CC(SC)CC1=O + chlorine (ClCl) → CSC1CC(=O)N(C(=O)OCCl)C1 + hydrogen chloride (Cl)                     chlorination of a saturated carbon                   -117         -113
C#CCCC(Br)CF + hydrogen ([H][H]) → C=CCCC(Br)CF                                                                hydrogenation of the C#C bond to C=C                 -165         -130
C#CCCC(Br)CF + ammonia (N) → C#CCCC(N)CF + hydrogen bromide (Br)                                               exchange of bromine for amino                        21           21
C#CCCC(Br)CF + methane (C) → C#CCCCBr + CCF                                                                    exchange of groups with methane                      16           6
C#CCCC(Br)CF + hydrogen chloride (Cl) → C#CCCC(Cl)CF + hydrogen bromide (Br)                                   exchange of bromine for chlorine                     12           10
C#CCCC(Br)CF + chlorine (ClCl) → C#CCCC(Br)C(F)Cl + hydrogen chloride (Cl)                                     chlorination of a saturated carbon                   -124         -120
C#CCCC(Br)CF → C#CCCC=CF + hydrogen bromide (Br)                                                               loss of hydrogen bromide                             73           27
C#CCCC(Br)CF → C#CCC=CCF + hydrogen bromide (Br)                                                               loss of hydrogen bromide                             77           31
C#CCCC(Br)CF + chlorine (ClCl) → C#CCC(Cl)C(Br)CF + hydrogen chloride (Cl)                                     chlorination of a saturated carbon                   -120         -116
CC(=O)C1COC1=O + hydrogen ([H][H]) → CC(O)C1COC1=O                                                             hydrogenation of the C=O bond                        -64          -25
CC(=O)C1COC1=O + hydroxylamine (NO) → CC(=NO)C1COC1=O + water (O)                                              oxime formation                                      -44          -39
CC(=O)C1COC1=O + chlorine (ClCl) → CC(=O)C1C(=O)OC1Cl + hydrogen chloride (Cl)                                 chlorination of a saturated carbon                   -122         -120
CC(=O)C1COC1=O + methanol (CO) → COC(C)(O)C1COC1=O                                                             addition of methanol to the carbonyl group           -46          12
CC(=O)C1COC1=O + methane (C) → ethane (CC) + O=CC1COC1=O                                                       exchange of groups with methane                      49           46
CC(=O)C1COC1=O + water (O) → CC(O)(O)C1COC1=O                                                                  hydration of the carbonyl group                      -23          28
CC(=O)C1COC1=O + chlorine (ClCl) → O=C(CCl)C1COC1=O + hydrogen chloride (Cl)                                   chlorination of a saturated carbon                   -100         -97
CC(=O)C1COC1=O + hydrogen cyanide (C#N) → CC(O)(C#N)C1COC1=O                                                   addition of hydrogen cyanide to the carbonyl group   -41          8
CS(=O)(=O)c1ccncc1Br + nitric acid (O[N+](=O)[O-]) → CS(=O)(=O)c1ccnc([N+](=O)[O-])c1Br + water (O)            nitration of the aromatic ring with nitric acid      -91          -86
CS(=O)(=O)c1ccncc1Br + chlorine (ClCl) → CS(=O)(=O)c1ccnc(Cl)c1Br + hydrogen chloride (Cl)                     chlorination of the aromatic ring                    -115         -112
CS(=O)(=O)c1ccncc1Br + nitric acid (O[N+](=O)[O-]) → CS(=O)(=O)c1c(Br)cncc1[N+](=O)[O-] + water (O)            nitration of the aromatic ring with nitric acid      -73          -66
CS(=O)(=O)c1ccncc1Br + hydrogen chloride (Cl) → CS(=O)(=O)c1ccncc1Cl + hydrogen bromide (Br)                   exchange of bromine for chlorine                     4            4
CS(=O)(=O)c1ccncc1Br + chlorine (ClCl) → O=S(=O)(CCl)c1ccncc1Br + hydrogen chloride (Cl)                       chlorination of a saturated carbon                   -95          -92
CS(=O)(=O)c1ccncc1Br + chlorine (ClCl) → CS(=O)(=O)c1c(Cl)cncc1Br + hydrogen chloride (Cl)                     chlorination of the aromatic ring                    -81          -79
CN(C)c1ccc2cc(C3CC3)oc2c1 + chlorine (ClCl) → CN(C)c1ccc2cc(C3CC3Cl)oc2c1 + hydrogen chloride (Cl)             chlorination of a saturated carbon                   -120         -118
CN(C)c1ccc2cc(C3CC3)oc2c1 + nitric acid (O[N+](=O)[O-]) → CN(C)c1cc2oc(C3CC3)cc2cc1[N+](=O)[O-] + water (O)    nitration of the aromatic ring with nitric acid      -107         -99
CN(C)c1ccc2cc(C3CC3)oc2c1 + hydrogen ([H][H]) → CC(C)c1cc2ccc(N(C)C)cc2o1                                      opening of the three-membered ring with hydrogen     -159         -125
CN(C)c1ccc2cc(C3CC3)oc2c1 + hydrogen ([H][H]) → CCCc1cc2ccc(N(C)C)cc2o1                                        opening of the three-membered ring with hydrogen     -153         -121
CN(C)c1ccc2cc(C3CC3)oc2c1 + chlorine (ClCl) → CN(C)c1cc2oc(C3CC3)cc2cc1Cl + hydrogen chloride (Cl)             chlorination of the aromatic ring                    -116         -111
CN(C)c1ccc2cc(C3CC3)oc2c1 + nitric acid (O[N+](=O)[O-]) → CN(C)c1ccc2c([N+](=O)[O-])c(C3CC3)oc2c1 + water (O)  nitration of the aromatic ring with nitric acid      -129         -123
CN(C)c1ccc2cc(C3CC3)oc2c1 + chlorine (ClCl) → CN(C)c1cc(Cl)c2cc(C3CC3)oc2c1 + hydrogen chloride (Cl)           chlorination of the aromatic ring                    -127         -125
CN(C)c1ccc2cc(C3CC3)oc2c1 + chlorine (ClCl) → CN(C)c1ccc2cc(C3(Cl)CC3)oc2c1 + hydrogen chloride (Cl)           chlorination of a saturated carbon                   -119         -115